**Reaction energies, calculated (isolated molecules, 298.15 K, from a machine-learned potential, ±0.03 eV)**

reaction: reaction enthalpy (eV)
CC(=CN(C)C)C1CC1 + O → CN(C)CC(C)(O)C1CC1: -0.517
NCc1cccc(C(N)=O)c1 + C → Cc1cccc(CN)c1 + NC=O: 0.381
COC(=O)c1cnc(N)cn1 + O → CO + Nc1cnc(C(=O)O)cn1: 0.117
C[Si](C)(C)NC(=S)Nc1ccc(N)cc1 + ClCl → C[Si](C)(C)NC(=S)Nc1ccc(N)c(Cl)c1 + Cl: -1.294
COCC(O)(O)P(C)C + C → CCOC + CP(C)C(O)O: 0.288